**Conformers, calculated (gas phase, atoms numbered as in the SMILES, hydrogens last, ±0.4 kJ/mol)**

C[P@@](COCC1CNCNC1)c1cnsc1:

conformer	shape	ΔE (kJ/mol)
1	C1-P2-C3-O4 45°; P2-C3-O4-C5 158°; C3-O4-C5-C6 176°; O4-C5-C6-C7 46°; C1-P2-C12-C13 148°; C5 on C6 axial	0.0
2	C1-P2-C3-O4 52°; P2-C3-O4-C5 106°; C3-O4-C5-C6 174°; O4-C5-C6-C7 -178°; C1-P2-C12-C13 -18°; C5 on C6 equatorial	1.3
3	C1-P2-C3-O4 -71°; P2-C3-O4-C5 -177°; C3-O4-C5-C6 -176°; O4-C5-C6-C7 -176°; C1-P2-C12-C13 -179°; C5 on C6 equatorial	6.2
4	C1-P2-C3-O4 179°; P2-C3-O4-C5 -179°; C3-O4-C5-C6 -179°; O4-C5-C6-C7 -60°; C1-P2-C12-C13 34°; C5 on C6 equatorial	6.5
5	C1-P2-C3-O4 -75°; P2-C3-O4-C5 -179°; C3-O4-C5-C6 -179°; O4-C5-C6-C7 62°; C1-P2-C12-C13 177°; C5 on C6 axial	6.9

C/C=N/CC(=O)O:

conformer	shape	ΔE (kJ/mol)
1	C2-N3-C4-C5 141°; N3-C4-C5-O6 -167°; C4-C5-O7-H14 -3°; hydrogen bond O7-H···N3 1.96 Å	0.0
2	C2-N3-C4-C5 -101°; N3-C4-C5-O6 27°; C4-C5-O7-H14 -176°	6.5

C/C=N\CC(=O)O:

conformer	shape	ΔE (kJ/mol)
1	C2-N3-C4-C5 179°; N3-C4-C5-O6 -179°; C4-C5-O7-H14 0°; hydrogen bond O7-H···N3 1.91 Å	0.0
2	C2-N3-C4-C5 -75°; N3-C4-C5-O6 22°; C4-C5-O7-H14 -178°	8.3
3	C2-N3-C4-C5 92°; N3-C4-C5-O6 133°; C4-C5-O7-H14 -179°	14.2
4	C2-N3-C4-C5 176°; N3-C4-C5-O6 126°; C4-C5-O7-H14 180°	16.9